**Electron affinities of radicals, computed (isolated molecules, 298.15 K, machine-learned potential, ±0.02 eV)**

radical,anion,electron affinity (eV)
CC1[N]CCC2CCC21,CC1[N-]CCC2CCC21,0.903
C=C[C](OC(=O)CC(=O)O)S(C)(=O)=O,C=C[C-](OC(=O)CC(=O)O)S(C)(=O)=O,2.517
C=CC(OC(=O)[CH]C(=O)O)S(C)(=O)=O,C=CC(OC(=O)[CH-]C(=O)O)S(C)(=O)=O,3.566
C=CC(OC(=O)CC([O])=O)S(C)(=O)=O,C=CC(OC(=O)CC(=O)[O-])S(C)(=O)=O,4.358
[CH2]S(=O)(=O)C(C=C)OC(=O)CC(=O)O,C=CC(OC(=O)CC(=O)O)S([CH2-])(=O)=O,2.968
N#C[C]1CC(=O)N(C(F)(F)F)C1,N#C[C-]1CC(=O)N(C(F)(F)F)C1,2.154
N#CC1[CH]C(=O)N(C(F)(F)F)C1,N#CC1[CH-]C(=O)N(C(F)(F)F)C1,2.831
[CH2]S(=O)(=O)CC(=O)OO[N+](=O)[O-],[CH2-]S(=O)(=O)CC(=O)OO[N+](=O)[O-],2.914
CS(=O)(=O)[CH]C(=O)OO[N+](=O)[O-],CS(=O)(=O)[CH-]C(=O)OO[N+](=O)[O-],3.774